Computed vibrations (gas phase, harmonic)

**C#C[C@@]1(/C=C/c2cc[nH]n2)C[C@](OCBr)(N(NC)C(N)=O)[C@H]1C, C15H20BrN5O2**

Harmonic vibrations (cm^-1): 22, 28, 35, 57, 65, 80, 88, 96, 101, 114, 117, 138, 153, 165, 181, 185, 197, 225, 236, 259, 261, 309, 311, 348, 374, 383, 421, 427, 432, 460, 510, 516, 524, 553, 573, 578, 598, 615, 632, 638, 648, 649, 660, 706, 708, 755, 764, 780, 794, 820, 841, 858, 867, 912, 944, 958, 976, 984, 990, 997, 1010, 1031, 1070, 1084, 1111, 1116, 1118, 1124, 1150, 1171, 1183, 1184, 1198, 1209, 1224, 1254, 1266, 1275, 1293, 1307, 1315, 1320, 1323, 1332, 1379, 1407, 1410, 1419, 1452, 1463, 1486, 1494, 1496, 1498, 1505, 1506, 1519, 1541, 1562, 1594, 1714, 1760, 2164, 3037, 3041, 3085, 3106, 3107, 3110, 3114, 3134, 3142, 3146, 3178, 3184, 3199, 3262, 3280, 3461, 3508, 3580, 3690, 3713
Zero-point energy: 216.9 kcal/mol
Entropy at 298.15 K (vibrations below 60 cm^-1 counted as 60): 686.2 J/(mol K)
Rotational constants (GHz): 0.423, 0.101, 0.094

**C#CC1(/C=C/c2ccnc3ccc4nnoc4c23)CCCCC1, C19H17N3O**

Harmonic vibrations (cm^-1): 14, 37, 41, 76, 96, 118, 137, 143, 151, 196, 236, 249, 256, 258, 300, 320, 363, 382, 387, 419, 440, 446, 494, 500, 524, 536, 541, 557, 591, 598, 638, 650, 650, 658, 661, 674, 724, 763, 784, 796, 814, 840, 840, 848, 860, 866, 886, 929, 955, 959, 969, 983, 990, 1000, 1010, 1013, 1041, 1060, 1077, 1095, 1108, 1116, 1148, 1167, 1213, 1214, 1228, 1235, 1271, 1289, 1302, 1302, 1306, 1333, 1344, 1346, 1349, 1376, 1384, 1389, 1391, 1398, 1414, 1452, 1465, 1480, 1487, 1488, 1491, 1496, 1508, 1565, 1612, 1632, 1659, 1696, 2167, 3016, 3018, 3022, 3037, 3038, 3078, 3082, 3085, 3087, 3091, 3135, 3167, 3199, 3202, 3212, 3227, 3459
Zero-point energy: 200.7 kcal/mol
Entropy at 298.15 K (vibrations below 60 cm^-1 counted as 60): 580.0 J/(mol K)
Rotational constants (GHz): 0.516, 0.144, 0.120

**C#CC1(/C=C\c2ccnc3ccc4nnoc4c23)CCCCC1, C19H17N3O**

Harmonic vibrations (cm^-1): 16, 26, 38, 90, 92, 126, 136, 138, 153, 211, 228, 257, 258, 277, 309, 320, 369, 386, 408, 431, 445, 456, 494, 519, 526, 538, 548, 558, 584, 591, 625, 641, 653, 654, 661, 670, 716, 744, 772, 788, 796, 816, 837, 840, 848, 863, 890, 925, 953, 958, 967, 982, 989, 992, 997, 1015, 1039, 1059, 1077, 1090, 1100, 1109, 1142, 1166, 1198, 1212, 1225, 1239, 1253, 1271, 1296, 1301, 1307, 1331, 1338, 1348, 1376, 1383, 1387, 1391, 1397, 1410, 1430, 1451, 1468, 1478, 1487, 1488, 1491, 1496, 1508, 1566, 1613, 1634, 1661, 1700, 2162, 3016, 3020, 3025, 3036, 3040, 3078, 3082, 3085, 3087, 3091, 3139, 3161, 3166, 3203, 3210, 3225, 3453
Zero-point energy: 200.6 kcal/mol
Entropy at 298.15 K (vibrations below 60 cm^-1 counted as 60): 574.9 J/(mol K)
Rotational constants (GHz): 0.487, 0.186, 0.157

**C#C[C@@]1(/C=N/O)CC[C@H](/C=N\c2ccnnn2)[C@@H]1N, C12H14N6O**

Harmonic vibrations (cm^-1): 18, 27, 45, 58, 77, 104, 108, 127, 148, 170, 189, 235, 250, 267, 325, 346, 350, 358, 396, 411, 430, 447, 493, 502, 532, 548, 615, 651, 658, 666, 686, 720, 743, 775, 807, 820, 844, 868, 893, 909, 933, 965, 967, 978, 994, 998, 1007, 1014, 1052, 1074, 1084, 1094, 1138, 1141, 1160, 1193, 1233, 1237, 1265, 1267, 1285, 1304, 1311, 1316, 1329, 1340, 1376, 1396, 1407, 1437, 1440, 1488, 1507, 1568, 1606, 1660, 1696, 1708, 2168, 3059, 3063, 3083, 3095, 3110, 3119, 3124, 3154, 3200, 3222, 3460, 3496, 3578, 3841
Zero-point energy: 162.0 kcal/mol
Entropy at 298.15 K (vibrations below 60 cm^-1 counted as 60): 570.1 J/(mol K)
Rotational constants (GHz): 0.772, 0.210, 0.196

**C#C[C@@]1(/C=N\O)CC[C@@H](/C=N/c2ccnnn2)[C@@H]1N, C12H14N6O**

Harmonic vibrations (cm^-1): 24, 32, 52, 75, 104, 123, 126, 147, 164, 192, 209, 228, 255, 280, 306, 341, 354, 384, 414, 435, 451, 489, 524, 544, 553, 570, 581, 626, 642, 662, 680, 682, 725, 802, 810, 830, 851, 869, 886, 898, 902, 922, 968, 976, 992, 1007, 1008, 1023, 1030, 1051, 1073, 1084, 1135, 1158, 1161, 1176, 1192, 1241, 1261, 1282, 1298, 1309, 1316, 1342, 1349, 1355, 1384, 1393, 1404, 1418, 1435, 1495, 1508, 1573, 1610, 1657, 1696, 1699, 2166, 3033, 3057, 3063, 3086, 3086, 3121, 3141, 3179, 3198, 3223, 3460, 3522, 3613, 3831
Zero-point energy: 162.4 kcal/mol
Entropy at 298.15 K (vibrations below 60 cm^-1 counted as 60): 559.0 J/(mol K)
Rotational constants (GHz): 0.875, 0.169, 0.156

**C#C[C@@]1(/C=N/O)CCc2nccc(N)c2C[C@@](O)(NN)N1, C13H18N6O2**

Harmonic vibrations (cm^-1): 34, 57, 69, 90, 106, 122, 135, 142, 170, 196, 210, 218, 227, 239, 264, 288, 308, 327, 367, 386, 396, 400, 409, 440, 458, 475, 478, 501, 513, 545, 549, 561, 582, 604, 625, 651, 651, 671, 700, 722, 732, 741, 780, 817, 839, 852, 866, 874, 913, 940, 943, 966, 978, 981, 1005, 1023, 1052, 1072, 1089, 1100, 1142, 1144, 1158, 1169, 1191, 1204, 1214, 1243, 1261, 1270, 1289, 1302, 1308, 1332, 1355, 1366, 1385, 1392, 1408, 1428, 1466, 1477, 1488, 1496, 1512, 1515, 1532, 1629, 1631, 1633, 1681, 1703, 2174, 3024, 3060, 3084, 3105, 3130, 3135, 3150, 3165, 3187, 3458, 3462, 3473, 3494, 3531, 3560, 3630, 3713, 3843
Zero-point energy: 200.4 kcal/mol
Entropy at 298.15 K (vibrations below 60 cm^-1 counted as 60): 590.1 J/(mol K)
Rotational constants (GHz): 0.487, 0.266, 0.206